Proton affinities, calculated (isolated molecules, 298.15 K, ±0.6 kcal/mol):

CN(C1(C=CF)CC1)C1(C(C)(C)C)NCCC1(C#N)B(O)O:

ion formed,atom,proton affinity (kcal/mol)
CN(C1(C=CF)CC1)C1(C(C)(C)C)[NH2+]CCC1(C#N)B(O)O,N,228.6
C[NH+](C1(C=CF)CC1)C1(C(C)(C)C)NCCC1(C#N)B(O)O,N,223.7
CN(C1(C=CF)CC1)C1(C(C)(C)C)NCCC1(C#[NH+])B(O)O,N,196.6
CN(C1(C=CF)CC1)C1(C(C)(C)C)NCCC1(C#N)B(O)[OH2+],O,179.4

CCCC(=O)Nc1cccc(C)c1:

ion formed,atom,proton affinity (kcal/mol)
CCCC(=[OH+])Nc1cccc(C)c1,O,215.9

COC(C)(Cc1ccccc1)OC:

ion formed,atom,proton affinity (kcal/mol)
COC(C)(Cc1ccccc1)[OH+]C,O,207.3

C=CC(CC(=O)O)OC=Cc1ccc(OC)cc1:

ion formed,atom,proton affinity (kcal/mol)
C=CC(CC(=O)O)[OH+]C=Cc1ccc(OC)cc1,O,208.0
C=CC(CC(O)=[OH+])OC=Cc1ccc(OC)cc1,O,207.4
C=CC(CC(=O)O)OC=Cc1ccc([OH+]C)cc1,O,191.6

COCC1CC(=O)OC1=O:

ion formed,atom,proton affinity (kcal/mol)
COCC1CC(=O)OC1=[OH+],O,197.6
C[OH+]CC1CC(=O)OC1=O,O,196.0
COCC1CC(=[OH+])OC1=O,O,195.3

N#Cc1cc(C2CC2)cc(S)n1:

ion formed,atom,proton affinity (kcal/mol)
N#Cc1cc(C2CC2)cc(S)[nH+]1,N,214.4
[NH+]#Cc1cc(C2CC2)cc(S)n1,N,193.9
N#Cc1cc(C2CC2)cc([SH2+])n1,S,181.6